Computed reaction energies (gas phase, 298.15 K, ±3 kJ/mol)

reaction,type,reaction enthalpy (kJ/mol)
COc1ccc(Br)cc1 + ClCl ⇌ COc1ccc(Br)c(Cl)c1 + Cl,chlorination of the aromatic ring,-114.7
COc1ccc(Br)cc1 + O[N+](=O)[O-] ⇌ COc1ccc(Br)cc1[N+](=O)[O-] + O,nitration of the aromatic ring with nitric acid,-98.1